A distorted molecule, calculated positions (Å) and forces (kcal/mol/Å, ±0.2). Atoms in the order of the SMILES, hydrogens last

C[C@](N)(O)Oc1ccccc1:

Energy above the relaxed shape: 7.3 kcal/mol

Positions:
C1 2.444 0.882 -1.752
C2 1.204 1.064 -0.894
N3 0.026 1.343 -1.757
O4 1.261 2.124 -0.033
O5 1.087 -0.187 -0.190
C6 -0.055 -0.532 0.471
C7 -0.380 -1.890 0.445
C8 -1.518 -2.361 1.077
C9 -2.357 -1.416 1.827
C10 -2.028 -0.085 1.786
C11 -0.860 0.379 1.169
H12 2.621 1.824 -2.281
H13 2.280 0.060 -2.475
H14 3.266 0.606 -1.132
H15 -0.779 1.477 -1.166
H16 -0.170 0.578 -2.348
H17 1.963 1.919 0.591
H18 0.217 -2.576 -0.087
H19 -1.768 -3.390 1.110
H20 -3.234 -1.782 2.277
H21 -2.645 0.608 2.307
H22 -0.611 1.428 1.182

Forces:
C1 -22.0 1.7 -16.9
C2 -41.2 -17.3 -43.8
N3 33.7 17.9 32.4
O4 7.7 10.2 14.3
O5 11.5 -1.6 1.6
C6 -8.2 13.2 7.1
C7 -24.4 2.8 11.1
C8 -20.4 60.4 39.1
C9 47.9 -38.2 -53.6
C10 11.0 -0.9 5.5
C11 0.4 -11.8 -11.4
H12 2.5 -7.4 3.0
H13 1.2 11.7 8.0
H14 16.0 -1.5 10.1
H15 -3.6 2.6 2.6
H16 -0.6 -22.8 -15.5
H17 0.7 3.7 2.6
H18 18.4 -11.1 -13.4
H19 -2.4 -17.6 -4.2
H20 -20.4 -5.1 14.2
H21 -8.2 11.9 5.9
H22 0.5 -0.7 1.2